Proton affinities of Oc1ccc(F)cn1 (calculated, isolated molecules, 298.15 K, from a machine-learned potential, ±1.9 kJ/mol)

ion formed,atom,proton affinity (kJ/mol)
Oc1ccc(F)c[nH+]1,N,887.6
[OH2+]c1ccc(F)cn1,O,720.7